Isomers (computed, isolated molecules, 298.15 K)

**C8H12O4 (±0.2 kcal/mol)**

isomer: ΔH relative to the lowest isomer listed (kcal/mol)
COC(=O)/C=C(\O)CCC(C)=O: 0.0
COC(=O)/C=C(/O)CCC(C)=O: 4.6

**C7H13NO (±0.4 kcal/mol)**

NC[C@H]1CC[C@@H](C=O)C1: 7.5
C=C(C)CN(C)C(C)=O: 6.2
OCC/N=C/CC1CC1: 37.3
N[C@H]1CCCC[C@@H]1C=O: 0.0
C=C[C@H](C)CNC(C)=O: 1.0
C=CC/C(CCO)=N\C: 28.9
CC(C)C/N=C/CC=O: 18.1
O[C@H]1NC[C@@H]2CCC[C@@H]21: 1.1
CC(C)[N@]1C[C@H]1[C@@H]1CO1: 54.5
C1C[C@H]2CC[C@H]2NCO1: 29.8
NC[C@H](C=O)C1CCC1: 26.8
NCC=C=CCCCO: 45.0

**C15H26N4O3S (±0.3 kcal/mol)**

CNc1ccc(S(=O)(=O)N[C@]23CCNCC[C@@H]2CC[C@@H]3CO)[nH]1: 3.0
CNc1ccc(S(=O)(=O)N[C@]23CCNCC[C@H]2CC[C@H]3CO)[nH]1: 5.6
CNc1ccc(S(=O)(=O)N[C@]23CCNCC[C@H]2CC[C@@H]3CO)[nH]1: 3.7
CNc1ccc(S(=O)(=O)N[C@]23CCNCC[C@@H]2CC[C@H]3CO)[nH]1: 0.0

**C13H11ClN2O (±0.7 kcal/mol)**

CC(=O)Nc1ncccc1-c1ccc(Cl)cc1: 2.5
O/N=C(\Cc1ccc(Cl)cc1)c1ccncc1: 52.5
O=C(Nc1ccccc1)Nc1ccc(Cl)cc1: 0.0

**C12H20 (±0.2 kcal/mol)**

C1CC[C@H]2C[C@H]3C[C@@H]3C[C@H]2CC1: 30.9
C1CC[C@H]2C[C@@H]3C[C@@H]3C[C@H]2CC1: 0.1
C1CC[C@H]2C[C@@H]3C[C@H]3C[C@@H]2CC1: 28.0
C1CC[C@H]2C[C@H]3C[C@H]3C[C@H]2CC1: 0.0

**C11H18N4O6 (±0.3 kcal/mol)**

N[C@]12OCC[C@@H]1OCN[C@H]1CC([N+](=O)[O-])([N+](=O)[O-])CC[C@H]12: 1.8
N[C@]12OCC[C@@H]1OCN[C@H]1CC([N+](=O)[O-])([N+](=O)[O-])CC[C@@H]12: 0.0
N[C@]12OCC[C@H]1OCN[C@@H]1CC([N+](=O)[O-])([N+](=O)[O-])CC[C@H]12: 1.6
N[C@]12OCC[C@H]1OCN[C@@H]1CC([N+](=O)[O-])([N+](=O)[O-])CC[C@@H]12: 0.8